## Proton affinities (computed, gas phase, 298.15 K, from a machine-learned potential, ±0.02 eV)

### Oc1ncc(Cc2ccccc2)cn1

ion formed                 atom  proton affinity (eV)
Oc1ncc(Cc2ccccc2)c[nH+]1   N     9.594
[OH2+]c1ncc(Cc2ccccc2)cn1  O     7.802

### CS(=O)(=O)C[SiH2]Br

ion formed               atom  proton affinity (eV)
CS(=O)(=[OH+])C[SiH2]Br  O     8.495

### C#CNC(N)C(=O)O

ion formed           atom  proton affinity (eV)
C#CNC([NH3+])C(=O)O  N     9.121
C#C[NH2+]C(N)C(=O)O  N     8.736
C#CNC(N)C(O)=[OH+]   O     8.579

### N#CCCC(=O)N=Cc1ccc(C(F)(F)F)cc1

ion formed                           atom  proton affinity (eV)
N#CCCC(=O)[NH+]=Cc1ccc(C(F)(F)F)cc1  N     9.344
N#CCCC(=[OH+])N=Cc1ccc(C(F)(F)F)cc1  O     8.848
[NH+]#CCCC(=O)N=Cc1ccc(C(F)(F)F)cc1  N     8.481

### CNCN(C)C

ion formed     atom  proton affinity (eV)
CNC[NH+](C)C   N     10.038
C[NH2+]CN(C)C  N     9.806

### CC(=O)NS(=O)(=O)C1OC1(N)N(C#Cc1cnon1)C(O)O

ion formed                                       atom  proton affinity (eV)
CC(=O)NS(=O)(=O)C1OC1([NH3+])N(C#Cc1cnon1)C(O)O  N     9.397
CC(=O)NS(=O)(=O)C1OC1(N)N(C#Cc1cno[nH+]1)C(O)O   N     9.161
CC(=[OH+])NS(=O)(=O)C1OC1(N)N(C#Cc1cnon1)C(O)O   O     9.067
CC(=O)NS(=O)(=O)C1OC1(N)N(C#Cc1c[nH+]on1)C(O)O   N     8.735

### O=C(O)C1CCCC(C(F)(F)F)C1

ion formed                    atom  proton affinity (eV)
OC(=[OH+])C1CCCC(C(F)(F)F)C1  O     8.330

### NCCC=Cc1cccc(CO)c1

ion formed               atom  proton affinity (eV)
[NH3+]CCC=Cc1cccc(CO)c1  N     10.050

### OC(Cl)Cc1ccccc1

ion formed            atom  proton affinity (eV)
[OH2+]C(Cl)Cc1ccccc1  O     8.032

### COc1cccc(C(=O)CC(N)=O)c1

ion formed                    atom  proton affinity (eV)
COc1cccc(C(=O)CC(N)=[OH+])c1  O     9.534
C[OH+]c1cccc(C(=O)CC(N)=O)c1  O     8.166

### CC(=O)Nc1ccccc1O

ion formed            atom  proton affinity (eV)
CC(=[OH+])Nc1ccccc1O  O     9.321